**Reaction thermochemistry (calculated, gas phase, 298.15 K, ±0.04 eV)**

reaction: type, ΔH (eV), ΔG (eV)
CC(=O)OCOc1cccc(S(C)(=O)=O)c1 + ClCl = CC(=O)OCOc1cccc(S(=O)(=O)CCl)c1 + Cl: chlorination of a saturated carbon, -0.981, -0.940